# Calculated reaction thermochemistry (isolated molecules, 298.15 K, from a machine-learned potential, ±0.03 eV)

reaction: ΔH (eV) | Gibbs energy of reaction (eV)
C#CC1CCCC1CN + methane, C = C#CC1CCCC1C + methylamine, CN: 0.192 | 0.094
C#CC1CCCC1CN + methane, C = acetylene, C#C + CC1CCCC1CN: 0.331 | 0.322
C#CC1CCCC1CN + chlorine, ClCl = C#CC1CCC(Cl)C1CN + hydrogen chloride, Cl: -1.376 | -1.344
C#CC1CCCC1CN + chlorine, ClCl = C#CC1CCCC1(Cl)CN + hydrogen chloride, Cl: -1.432 | -1.387
C#CC1CCCC1CO = C#CC1CCCC1=C + water, O: 0.352 | -0.163
C#CC1CCCC1CO + chlorine, ClCl = C#CC1(Cl)CCCC1CO + hydrogen chloride, Cl: -1.234 | -1.222
C#CC1CCCC1CO + methane, C = C#CC1CCCC1C + methanol, CO: 0.267 | 0.132
C#CC1CCCC1CO + hydrogen, [H][H] = C=CC1CCCC1CO: -1.737 | -1.384